Calculated bonds broken and formed (gas phase, 298.15 K, bond dissociation enthalpies in kJ/mol, from a machine-learned potential, ±3 kJ/mol)

C#Cc1cc(C(=O)O)cc(C(C)(C)C)n1 + C (methane) → CC(=O)O (acetic acid) + C#Cc1cccc(C(C)(C)C)n1
Broken: C-C in C#Cc1cc(C(=O)O)cc(C(C)(C)C)n1 438.0, C-H in C (methane) 438.0
Formed: C-C in CC(=O)O (acetic acid) 392.3, C-H in C#Cc1cccc(C(C)(C)C)n1 468.5
ΔH = 876.0 - 860.8 = 15.2 kJ/mol